## Conformers (calculated, gas phase, atoms numbered as in the SMILES, hydrogens last, ±0.1 kcal/mol)

### CC(C)(C)CC(=O)COS(C)(=O)=O

| conformer | shape | relative energy (kcal/mol) |
| --- | --- | --- |
| 1 | C1-C2-C5-C6 -61°; C2-C5-C6-O7 79°; C5-C6-C8-O9 179°; C6-C8-O9-S10 -79°; C8-O9-S10-C11 116° | 0.00 |
| 2 | C1-C2-C5-C6 66°; C2-C5-C6-O7 -72°; C5-C6-C8-O9 -175°; C6-C8-O9-S10 -83°; C8-O9-S10-C11 115° | 0.84 |
| 3 | C1-C2-C5-C6 176°; C2-C5-C6-O7 14°; C5-C6-C8-O9 -169°; C6-C8-O9-S10 75°; C8-O9-S10-C11 -116° | 1.04 |
| 4 | C1-C2-C5-C6 175°; C2-C5-C6-O7 75°; C5-C6-C8-O9 176°; C6-C8-O9-S10 -180°; C8-O9-S10-C11 -176° | 3.05 |

### CC(C)(C)CC(=O)CS

| conformer | shape | relative energy (kcal/mol) |
| --- | --- | --- |
| 1 | C1-C2-C5-C6 -58°; C2-C5-C6-O7 -13°; C5-C6-C8-S9 -84°; C6-C8-S9-H23 -60° | 0.00 |
| 2 | C1-C2-C5-C6 -174°; C2-C5-C6-O7 -80°; C5-C6-C8-S9 79°; C6-C8-S9-H23 60° | 0.12 |
| 3 | C1-C2-C5-C6 -175°; C2-C5-C6-O7 -77°; C5-C6-C8-S9 -169°; C6-C8-S9-H23 -15° | 0.17 |
| 4 | C1-C2-C5-C6 56°; C2-C5-C6-O7 76°; C5-C6-C8-S9 -76°; C6-C8-S9-H23 77° | 1.61 |

### CC(C)(C)CC(=O)CS(C)(=O)=O

| conformer | shape | relative energy (kcal/mol) |
| --- | --- | --- |
| 1 | C1-C2-C5-C6 64°; C2-C5-C6-O7 -8°; C5-C6-C8-S9 -94°; C6-C8-S9-C10 -69° | 0.00 |
| 2 | C1-C2-C5-C6 178°; C2-C5-C6-O7 86°; C5-C6-C8-S9 -91°; C6-C8-S9-C10 -68° | 0.59 |
| 3 | C1-C2-C5-C6 -174°; C2-C5-C6-O7 93°; C5-C6-C8-S9 133°; C6-C8-S9-C10 68° | 1.35 |

### CC(C)(C)CC(=O)C[Si](C)(C)C

| conformer | shape | relative energy (kcal/mol) |
| --- | --- | --- |
| 1 | C1-C2-C5-C6 64°; C2-C5-C6-O7 -7°; C5-C6-C8-Si9 -100°; C6-C8-Si9-C10 173° | 0.00 |
| 2 | C1-C2-C5-C6 176°; C2-C5-C6-O7 82°; C5-C6-C8-Si9 -95°; C6-C8-Si9-C10 176° | 0.36 |
| 3 | C1-C2-C5-C6 -56°; C2-C5-C6-O7 -82°; C5-C6-C8-Si9 -154°; C6-C8-Si9-C10 170° | 2.03 |

### CC(C)(C)CC(=O)Cc1ccccc1

| conformer | shape | relative energy (kcal/mol) |
| --- | --- | --- |
| 1 | C1-C2-C5-C6 -175°; C2-C5-C6-O7 -15°; C5-C6-C8-C9 -78°; C6-C8-C9-C10 -64° | 0.00 |
| 2 | C1-C2-C5-C6 66°; C2-C5-C6-O7 -20°; C5-C6-C8-C9 -79°; C6-C8-C9-C10 -61° | 0.02 |
| 3 | C1-C2-C5-C6 -52°; C2-C5-C6-O7 -33°; C5-C6-C8-C9 -76°; C6-C8-C9-C10 -69° | 0.06 |
| 4 | C1-C2-C5-C6 -52°; C2-C5-C6-O7 -36°; C5-C6-C8-C9 -77°; C6-C8-C9-C10 -66° | 0.07 |
| 5 | C1-C2-C5-C6 -58°; C2-C5-C6-O7 -79°; C5-C6-C8-C9 72°; C6-C8-C9-C10 62° | 0.41 |

### CC(C)(C)CC(=O)Cc1ccco1

| conformer | shape | relative energy (kcal/mol) |
| --- | --- | --- |
| 1 | C1-C2-C5-C6 -172°; C2-C5-C6-O7 -56°; C5-C6-C8-C9 -62°; C6-C8-C9-C10 105° | 0.00 |
| 2 | C1-C2-C5-C6 64°; C2-C5-C6-O7 -7°; C5-C6-C8-C9 40°; C6-C8-C9-C10 -113° | 0.05 |
| 3 | C1-C2-C5-C6 177°; C2-C5-C6-O7 11°; C5-C6-C8-C9 80°; C6-C8-C9-C10 92° | 0.33 |
| 4 | C1-C2-C5-C6 55°; C2-C5-C6-O7 76°; C5-C6-C8-C9 -59°; C6-C8-C9-C10 -75° | 0.46 |
| 5 | C1-C2-C5-C6 -55°; C2-C5-C6-O7 -26°; C5-C6-C8-C9 -60°; C6-C8-C9-C10 125° | 0.50 |